# Tautomeric equilibria (computed, gas phase, 298.15 K, from a machine-learned potential, ±0.009 eV)

| tautomer A | tautomer B | ΔH (A to B) (eV) | ΔG (A to B) (eV) |
| --- | --- | --- | --- |
| OCC=S | OC=CS | -0.237 | -0.241 |
| OCC=S | O=CCS | -0.423 | -0.452 |
| C=CCNC=CCN | C=CCN=CCCN | -0.187 | -0.165 |